## Computed geometry of CO[C@@]1(S)C[C@@H]([C@H](C[N+](=O)[O-])[C@@H](O)S)OCN1, C8H16N2O5S2 (gas phase, Å, at the energy minimum)

33
C8H16N2O5S2
S 2.878 -0.911 -0.870
H 1.731 2.229 0.405
O -3.334 -2.048 0.176
H 0.245 0.234 1.398
H 0.979 2.726 -1.726
H -1.938 1.470 0.540
N -3.829 0.653 0.469
H 3.771 -0.025 -1.325
H -2.218 0.099 1.646
C 0.632 -0.299 0.527
C -0.280 -0.085 -0.677
H 4.167 1.658 1.000
H 0.083 -0.693 -1.510
O -0.258 1.285 -1.061
H 4.266 0.852 2.583
O -4.259 0.811 -0.661
O 2.636 0.344 1.524
H 0.707 -1.358 0.781
C 2.032 0.259 0.269
N 1.998 1.585 -0.333
H -1.385 -2.145 0.846
H -3.519 -2.975 0.345
C 4.006 0.724 1.537
H 1.410 1.075 -2.248
O -4.495 0.693 1.490
C 1.055 1.687 -1.417
H -2.043 -2.586 -2.306
C -2.350 0.468 0.634
C -1.746 -0.439 -0.431
H -2.282 -0.243 -1.362
H 4.624 -0.061 1.101
C -1.955 -1.902 -0.056
S -1.328 -3.082 -1.287

Rotational constants (GHz): 0.591, 0.227, 0.194